Reaction thermochemistry (calculated, gas phase, 298.15 K, from a machine-learned potential, ±3 kJ/mol)

reaction: ΔH (kJ/mol)
NN1CCC(O)CC1Cl + Cl (hydrogen chloride) → NN1CCC(O)CC1 + ClCl (chlorine): 150.4
NN1CCC(S)(Cl)CC1 + Cl (hydrogen chloride) → NN1CCC(S)CC1 + ClCl (chlorine): 130.7
NC1CCN(N)CC1 + 2 O (water) → NN1CCC([N+](=O)[O-])CC1 + 3 [H][H] (hydrogen): 431.3
NN1CCC(c2cccc([N+](=O)[O-])c2)CC1 + O (water) → NN1CCC(c2ccccc2)CC1 + O[N+](=O)[O-] (nitric acid): 119.1
CC1CCN(Br)CC1 + O=CO (formic acid) → O=C(O)C1CCN(Br)CC1 + C (methane): -34.4
CC1CCN(C(=O)O)CC1 + O=CO (formic acid) → O=C(O)C1CCN(C(=O)O)CC1 + C (methane): -34.5
O=C(O)C1(Cl)CCN(C(F)(F)F)CC1 + Cl (hydrogen chloride) → O=C(O)C1CCN(C(F)(F)F)CC1 + ClCl (chlorine): 117.9
CNC(=O)C1CCN(CO)CC1 + O (water) → O=C(O)C1CCN(CO)CC1 + CN (methylamine): 26.1